**Vibrations of Cc1ccc([C@@H]2C(=O)NC(=O)[C@H]2CF)cc1, C12H12FNO2 (computed, gas phase, harmonic)**

Frequencies (harmonic, cm-1): 17, 26, 31, 58, 98, 113, 135, 164, 195, 238, 269, 342, 353, 409, 412, 460, 508, 554, 573, 616, 632, 649, 658, 671, 731, 758, 795, 825, 842, 851, 892, 941, 954, 968, 983, 1011, 1041, 1043, 1065, 1103, 1132, 1147, 1189, 1206, 1212, 1227, 1245, 1264, 1292, 1324, 1341, 1344, 1364, 1378, 1381, 1419, 1421, 1448, 1497, 1502, 1510, 1558, 1625, 1667, 1806, 1848, 3040, 3048, 3060, 3071, 3108, 3129, 3133, 3162, 3168, 3183, 3186, 3623
Zero-point energy: 582 kJ/mol
Entropy at 298.15 K (vibrations below 60 cm^-1 counted as 60): 508.6 J/(mol K)
Rotational constants (GHz): 1.013, 0.310, 0.276